Conformers (calculated, isolated molecules, atoms numbered as in the SMILES, hydrogens last, from a machine-learned potential, ±0.004 eV):

CC(=O)[C@@H]1C=CC=CC1=O

{"conformer": "1", "shape": "C1-C2-C4-C5 -158°", "delta_e_ev": 0.000}
{"conformer": "2", "shape": "C1-C2-C4-C5 99°", "delta_e_ev": 0.005}

C#CCNC(=O)CC(C)(C)C

{"conformer": "1", "shape": "C2-C3-N4-C5 95°; C3-N4-C5-O6 12°; N4-C5-C7-C8 102°; C5-C7-C8-C9 64°", "delta_e_ev": 0.000}
{"conformer": "2", "shape": "C2-C3-N4-C5 109°; C3-N4-C5-O6 9°; N4-C5-C7-C8 105°; C5-C7-C8-C9 66°", "delta_e_ev": 0.001}
{"conformer": "3", "shape": "C2-C3-N4-C5 173°; C3-N4-C5-O6 2°; N4-C5-C7-C8 107°; C5-C7-C8-C9 66°", "delta_e_ev": 0.003}
{"conformer": "4", "shape": "C2-C3-N4-C5 162°; C3-N4-C5-O6 3°; N4-C5-C7-C8 106°; C5-C7-C8-C9 -174°", "delta_e_ev": 0.005}
{"conformer": "5", "shape": "C2-C3-N4-C5 124°; C3-N4-C5-O6 7°; N4-C5-C7-C8 107°; C5-C7-C8-C9 -54°", "delta_e_ev": 0.005}

CCC(=N)C(F)F

{"conformer": "1", "shape": "C1-C2-C3-N4 87°; C2-C3-C5-F6 55°", "delta_e_ev": 0.000}
{"conformer": "2", "shape": "C1-C2-C3-N4 -85°; C2-C3-C5-F6 -55°", "delta_e_ev": 0.036}
{"conformer": "3", "shape": "C1-C2-C3-N4 86°; C2-C3-C5-F6 52°", "delta_e_ev": 0.067}

CC(=O)O[C@H]1C=C[C@@H](S(C)(=O)=O)C=C1

{"conformer": "1", "shape": "C1-C2-O4-C5 180°; C2-O4-C5-C6 157°; C7-C8-S9-C10 64°", "delta_e_ev": 0.000}
{"conformer": "2", "shape": "C1-C2-O4-C5 -178°; C2-O4-C5-C6 -64°; C7-C8-S9-C10 64°", "delta_e_ev": 0.053}
{"conformer": "3", "shape": "C1-C2-O4-C5 -180°; C2-O4-C5-C6 78°; C7-C8-S9-C10 -62°", "delta_e_ev": 0.153}
{"conformer": "4", "shape": "C1-C2-O4-C5 178°; C2-O4-C5-C6 158°; C7-C8-S9-C10 -61°", "delta_e_ev": 0.158}

Fc1ccc(C=C=CCc2cccs2)cc1

{"conformer": "1", "shape": "C4-C5-C6-C7 1°; C7-C8-C9-C10 117°; C8-C9-C10-C11 110°", "delta_e_ev": 0.000}
{"conformer": "2", "shape": "C4-C5-C6-C7 5°; C7-C8-C9-C10 108°; C8-C9-C10-C11 -92°", "delta_e_ev": 0.025}
{"conformer": "3", "shape": "C4-C5-C6-C7 -179°; C7-C8-C9-C10 -106°; C8-C9-C10-C11 85°", "delta_e_ev": 0.026}
{"conformer": "4", "shape": "C4-C5-C6-C7 -179°; C7-C8-C9-C10 -113°; C8-C9-C10-C11 82°", "delta_e_ev": 0.027}
{"conformer": "5", "shape": "C4-C5-C6-C7 177°; C7-C8-C9-C10 120°; C8-C9-C10-C11 114°", "delta_e_ev": 0.028}

CC[C@@H]1C[C@@]2([N+](=O)[O-])CNCCCN[C@@H]2N1

{"conformer": "1", "shape": "C1-C2-C3-C4 178°; C4-C5-N6-O7 6°", "delta_e_ev": 0.000}
{"conformer": "2", "shape": "C1-C2-C3-C4 59°; C4-C5-N6-O7 71°; hydrogen bond N14-H···O8 2.12 Å", "delta_e_ev": 0.084}
{"conformer": "3", "shape": "C1-C2-C3-C4 178°; C4-C5-N6-O7 -163°; hydrogen bond N10-H···O7 2.11 Å; hydrogen bond N14-H···O7 2.08 Å", "delta_e_ev": 0.120}
{"conformer": "4", "shape": "C1-C2-C3-C4 -66°; C4-C5-N6-O7 -31°", "delta_e_ev": 0.122}
{"conformer": "5", "shape": "C1-C2-C3-C4 62°; C4-C5-N6-O7 35°; hydrogen bond N10-H···O8 2.21 Å; hydrogen bond N14-H···O8 2.05 Å", "delta_e_ev": 0.170}